Distorted molecules, calculated positions (Å) and forces (eV/Å, ±0.009). Atoms in the order of the SMILES, hydrogens last

C[S@@](=O)/C=C\CF

Energy above the relaxed shape: 3.572 eV

14
positions, forces
C 1.176 -0.352 2.198 0.372 -3.071 -14.969
S -0.443 -0.316 1.284 -2.416 4.934 1.719
O -0.763 1.249 1.010 0.936 -3.958 0.416
C -0.271 -1.089 -0.273 1.779 -0.531 4.570
C -0.406 -0.545 -1.386 -2.011 6.260 -5.900
C -0.799 1.004 -1.602 0.594 -1.597 -2.612
F -1.102 1.029 -3.176 0.730 0.135 3.573
H 1.299 0.043 3.022 0.645 3.744 8.019
H 1.361 -1.369 1.933 0.734 -1.125 1.324
H 1.871 0.108 1.176 -1.489 -0.563 3.546
H 0.113 -2.025 -0.273 0.747 -3.134 0.570
H -0.333 -1.001 -2.378 0.107 -0.279 0.634
H 0.040 1.697 -1.399 -0.522 -0.554 -0.596
H -1.682 1.365 -1.096 -0.207 -0.260 -0.293

CC#C[C@H]1C=C[C@@H](S(C)(=O)=O)C=C1

Energy above the relaxed shape: 6.991 eV

25
positions, forces
C -3.095 2.503 -0.792 5.513 -1.292 8.415
C -2.506 1.170 -0.278 0.091 0.596 -0.885
C -1.938 0.130 0.016 -0.238 -0.567 0.095
C -1.330 -1.211 0.466 4.599 5.250 -2.847
C -0.500 -1.816 -0.806 -12.263 2.877 6.460
C 0.663 -1.849 -0.708 18.807 -2.665 -1.485
C 1.722 -1.432 0.424 -4.635 1.565 -0.392
S 2.813 0.009 -0.098 -10.003 -4.371 -8.425
C 1.777 1.320 -0.544 -8.712 -12.787 2.675
O 3.535 0.326 0.924 8.334 3.769 11.275
O 3.308 -0.553 -1.258 2.555 -1.095 -3.609
C 0.859 -1.153 1.639 5.370 1.107 -0.032
C -0.377 -0.839 1.612 -4.811 -0.742 0.595
H -3.628 2.893 0.087 0.331 0.443 -0.366
H -2.296 3.112 -1.101 0.753 0.926 -0.297
H -3.722 2.347 -1.448 -6.006 -1.584 -6.748
H -2.076 -1.713 0.857 -3.577 -3.191 1.412
H -1.114 -1.908 -1.546 -3.047 -1.352 -4.633
H 1.333 -2.372 -1.593 -1.789 1.613 1.730
H 2.456 -2.147 0.656 0.969 -1.135 -0.181
H 2.078 2.063 -0.908 5.050 10.773 -5.081
H 1.127 1.411 0.288 -0.388 0.910 1.110
H 0.871 0.814 -1.330 2.939 1.335 1.876
H 1.459 -0.813 2.484 -0.218 -0.454 0.314
H -0.878 -0.564 2.570 0.377 0.069 -0.974

O=C1N[C@@H](C2CC2)[C@@H]1OC(F)(F)F

Energy above the relaxed shape: 8.336 eV

21
positions, forces
O 2.253 -0.356 2.750 0.442 -1.416 1.495
C 1.364 -0.533 1.990 -0.973 3.341 -2.438
N 0.417 -1.390 1.544 2.078 8.659 -3.889
C 0.040 -0.573 0.205 5.581 -0.987 3.937
C -1.288 -0.325 0.104 -0.127 -0.402 -4.004
C -2.222 -1.166 -0.446 -1.738 -0.219 -2.447
C -1.807 0.316 -1.064 -0.226 -2.688 -5.047
C 1.108 0.622 0.744 -7.657 -11.985 5.893
O 2.162 0.608 0.157 7.208 4.337 -9.768
C 1.830 1.545 -1.000 8.420 2.478 -0.976
F 0.968 1.215 -1.939 0.752 0.667 2.369
F 1.809 2.955 -0.539 -1.491 -4.456 -1.088
F 3.201 1.628 -1.691 -4.001 -0.697 1.505
H 0.111 -2.193 1.769 -2.270 -7.328 2.396
H 0.336 -1.181 -0.563 1.765 -1.137 -2.243
H -1.474 0.066 0.890 -3.522 5.179 9.775
H -1.967 -2.024 -0.932 1.809 -1.861 -1.849
H -3.211 -1.403 -0.237 -1.789 0.983 1.493
H -1.203 0.071 -2.060 -1.343 0.895 2.268
H -2.696 0.910 -1.251 0.482 0.287 0.808
H 0.671 1.436 0.944 -3.396 6.352 1.811

COC(=O)/C=C\[C@@H](F)C=O

Energy above the relaxed shape: 0.495 eV

17
positions, forces
C -1.281 -2.205 -1.952 -0.953 0.455 3.357
O -0.017 -1.806 -1.378 -0.092 0.350 -0.044
C -0.118 -0.880 -0.427 -1.523 1.129 1.519
O -1.203 -0.431 0.009 2.556 -1.100 -1.184
C 1.241 -0.488 0.089 -1.622 0.673 0.348
C 1.453 0.465 0.999 -2.542 0.500 -0.208
C 0.395 1.369 1.611 -0.848 -0.719 -0.622
F 0.883 1.945 2.758 0.274 0.117 0.444
C -0.082 2.518 0.719 1.091 -1.910 -3.991
O -0.037 2.448 -0.533 -0.282 0.526 3.531
H -1.897 -2.645 -1.077 0.844 0.387 -1.652
H -1.818 -1.311 -2.258 0.057 -0.189 -0.477
H -1.016 -2.908 -2.679 -0.040 -0.780 -1.092
H 2.070 -0.971 -0.316 1.068 -0.894 -0.667
H 2.409 0.734 1.298 1.774 0.212 0.436
H -0.541 0.813 1.858 0.718 0.189 -0.087
H -0.463 3.348 1.263 -0.478 1.053 0.387

[SiH3]/C=C\C=C\[C@@H]1CO1

Energy above the relaxed shape: 1.244 eV

18
positions, forces
Si -2.145 -0.413 2.481 -2.243 0.925 4.201
C -0.466 0.151 2.616 1.147 0.482 2.023
C 0.346 0.274 1.584 3.216 1.079 -1.366
C 0.144 0.129 0.174 -4.481 -1.828 -1.904
C 0.923 0.342 -0.904 1.105 0.740 2.613
C 0.622 0.223 -2.296 -3.369 -1.580 -0.047
C 1.625 -0.261 -3.202 -3.421 1.241 -2.970
O 1.168 1.161 -3.165 0.521 -0.337 -0.232
H -2.506 -1.034 1.339 -0.575 -1.424 -2.576
H -3.134 0.727 2.721 0.556 -0.396 -0.306
H -2.482 -1.307 3.708 0.397 0.415 -0.999
H -0.039 0.410 3.646 -0.669 -0.438 -1.577
H 1.377 0.615 1.677 0.106 0.075 0.929
H -0.937 -0.271 -0.068 1.948 0.820 0.142
H 1.923 0.697 -0.722 0.470 0.185 0.146
H -0.450 -0.114 -2.472 1.241 0.640 -0.099
H 1.317 -0.714 -4.160 0.325 -0.017 0.865
H 2.560 -0.350 -2.880 3.727 -0.580 1.160

FC(F)c1ccc(C2CCC2)[nH]1

Energy above the relaxed shape: 3.805 eV

23
positions, forces
F -2.569 -2.039 2.027 0.012 0.229 -0.065
C -1.307 -2.510 2.047 1.853 -0.267 1.135
F -1.299 -3.615 1.239 0.083 0.468 -0.571
C -0.264 -1.438 1.684 -2.742 -4.098 2.644
C 0.833 -0.971 2.419 -2.338 -1.263 0.346
C 1.256 0.041 1.611 7.111 3.687 3.213
C 0.688 0.079 0.467 -5.129 0.923 -6.618
C 0.709 1.038 -0.778 2.415 -0.436 2.391
C -0.470 2.021 -1.073 5.032 -0.328 -2.090
C -0.077 1.716 -2.553 0.062 2.001 -1.507
C 0.676 0.437 -2.189 -0.712 -0.178 -0.027
N -0.463 -0.890 0.512 16.695 3.894 12.766
H -1.037 -2.919 3.019 -0.479 0.269 0.339
H 1.224 -1.164 3.415 -0.578 -0.403 -0.426
H 2.186 0.751 1.880 -2.293 -1.724 -0.713
H 1.681 1.643 -0.756 -1.293 -0.664 0.376
H -1.334 1.566 -0.934 -4.148 -1.576 1.274
H -0.337 3.019 -0.725 -0.348 0.516 0.338
H 0.664 2.460 -2.902 -0.500 -0.136 0.047
H -0.926 1.705 -3.268 0.657 -0.232 0.246
H -0.102 -0.332 -2.219 0.594 -0.555 -0.123
H 1.647 0.152 -2.712 -1.491 0.322 0.741
H -0.972 -0.862 -0.108 -12.461 -0.448 -13.716

CCC(=O)CCc1ccccc1

Energy above the relaxed shape: 5.012 eV

26
positions, forces
C -2.563 -1.547 -0.617 1.005 -1.904 5.080
C -1.972 -0.165 -0.205 -4.227 -2.689 -7.407
C -1.310 0.315 -1.465 2.960 5.100 4.884
O -1.154 -0.212 -2.475 -0.059 -2.460 -4.175
C -0.456 1.811 -1.224 -2.747 -3.378 6.070
C 1.021 1.575 -1.048 -3.489 2.159 -7.980
C 1.240 0.740 -0.078 2.622 -10.037 11.366
C 1.408 -0.745 -0.182 1.455 4.046 4.382
C 1.866 -1.549 0.925 -2.839 -0.415 -2.601
C 1.785 -1.117 2.239 1.084 -1.501 1.789
C 1.637 0.244 2.584 -1.482 -1.210 -5.694
C 1.265 1.050 1.376 1.017 2.407 0.685
H -3.107 -1.656 -1.477 -1.349 0.847 -2.267
H -3.238 -2.085 0.206 1.534 1.366 -1.399
H -1.711 -2.209 -0.773 -0.023 -0.211 0.160
H -1.425 -0.011 0.570 3.578 0.206 4.872
H -2.776 0.486 -0.176 -1.819 1.617 0.591
H -0.710 2.383 -1.982 -1.019 2.930 -3.652
H -0.884 2.259 -0.181 0.814 -0.801 -2.443
H 1.271 1.189 -2.051 0.572 -0.225 0.352
H 1.451 2.476 -0.991 1.861 3.372 0.548
H 1.547 -1.111 -1.089 0.114 -1.827 -4.082
H 1.845 -2.647 0.627 0.597 1.411 0.922
H 1.932 -1.988 2.978 -0.095 1.869 -0.687
H 1.620 0.563 3.579 -0.063 0.825 0.991
H 1.166 2.169 1.604 0.004 -1.498 -0.303

CP(C)[C@@H](Br)Cc1ccc(C(F)(F)F)cc1

Energy above the relaxed shape: 0.455 eV

29
positions, forces
C -4.029 0.468 0.246 -0.130 0.132 0.618
P -2.431 -0.344 0.031 0.414 -0.595 -0.420
C -1.471 0.406 1.395 -1.279 -0.826 0.830
C -1.845 0.538 -1.505 -0.343 -0.475 -0.019
Br -1.602 2.461 -1.264 -0.006 0.256 -0.112
C -0.590 -0.100 -2.132 -0.134 0.358 1.571
C 0.568 -0.268 -1.172 0.690 2.141 -0.743
C 0.825 -1.437 -0.536 -1.884 -2.738 -0.272
C 1.804 -1.638 0.384 2.473 1.718 1.287
C 2.671 -0.529 0.675 -0.868 0.698 -1.288
C 3.804 -0.669 1.625 -0.553 -0.329 0.075
F 4.899 -1.151 1.041 0.254 -0.427 -0.050
F 3.460 -1.489 2.632 0.385 -0.074 0.054
F 4.152 0.495 2.148 0.144 0.548 0.450
C 2.523 0.738 0.001 -1.978 -3.418 -0.054
C 1.448 0.796 -0.918 0.582 1.637 -0.075
H -3.917 1.541 0.310 -0.054 0.375 -0.089
H -4.491 0.129 1.175 0.070 -0.080 -0.029
H -4.693 0.205 -0.559 -0.239 -0.050 -0.370
H -1.543 1.471 1.341 0.055 0.710 0.167
H -0.450 0.085 1.376 0.539 -0.158 0.024
H -1.959 0.029 2.345 0.595 0.477 -0.965
H -2.667 0.453 -2.246 0.419 0.117 0.465
H -0.893 -1.064 -2.457 -0.265 -0.954 -0.431
H -0.339 0.493 -2.973 0.522 0.475 -0.850
H 0.150 -2.281 -0.758 0.368 0.375 0.159
H 1.984 -2.572 0.915 -0.267 0.207 -0.315
H 3.153 1.551 0.233 0.493 0.724 0.024
H 1.300 1.763 -1.444 -0.004 -0.823 0.357